Computed effects of one substituent (isolated molecules, 298.15 K, from a machine-learned potential, ±0.5 kcal/mol)

Bond dissociation enthalpy

substituent	molecule	product	bond dissociation enthalpy (kcal/mol)
ethynyl	C#Cc1cccc(CC[N+](=O)[O-])c1	C#Cc1c[c]ccc1 + [CH2]C[N+](=O)[O-]	104.3
cyano	N#Cc1cccc(CC[N+](=O)[O-])c1	N#Cc1c[c]ccc1 + [CH2]C[N+](=O)[O-]	104.5
hydroxymethyl	O=[N+]([O-])CCc1cccc(CO)c1	[CH2]C[N+](=O)[O-] + OCc1c[c]ccc1	104.4
acetamido	CC(=O)Nc1cccc(CC[N+](=O)[O-])c1	CC(=O)Nc1c[c]ccc1 + [CH2]C[N+](=O)[O-]	104.9
acetyl	CC(=O)c1cccc(CC[N+](=O)[O-])c1	CC(=O)c1c[c]ccc1 + [CH2]C[N+](=O)[O-]	104.5

substituent	molecule	product	bond dissociation enthalpy (kcal/mol)
formyl	O=CCCc1cccc(Br)c1	[CH2]CC=O + Brc1c[c]ccc1	102.9
cyclopropyl	Brc1cccc(CCC2CC2)c1	Brc1c[c]ccc1 + [CH2]CC1CC1	103.6
ethyl	CCCCc1cccc(Br)c1	[CH2]CCC + Brc1c[c]ccc1	103.2
tert-butyl	CC(C)(C)CCc1cccc(Br)c1	[CH2]CC(C)(C)C + Brc1c[c]ccc1	102.8
H	CCc1cccc(Br)c1	[CH2]C + Brc1c[c]ccc1	102.5

Deprotonation enthalpy

substituent	molecule	product	deprotonation enthalpy (kcal/mol)
propargyl	C#CCC(O)COC(C)=O	C#CCC([O-])COC(C)=O	364.7
hydroxy	CC(=O)OCC(O)O	CC(=O)OCC([O-])O	356.2
2-hydroxyethyl	CC(=O)OCC(O)CCO	CC(=O)OCC([O-])CCO	354.8
methoxy	COC(O)COC(C)=O	COC([O-])COC(C)=O	359.9
4-pyridyl	CC(=O)OCC(O)c1ccncc1	CC(=O)OCC([O-])c1ccncc1	356.9